# Tautomeric equilibria (computed, gas phase, 298.15 K, from a machine-learned potential, ±0.016 eV)

tautomer A: tautomer B | ΔH (A to B) (eV) | ΔG (A to B) (eV) | B at equilibrium (%)
O=CCC=S: O=CC=CS | -0.307 | -0.259 | >99
O=CCC=S: OC=CC=S | -0.311 | -0.240 | >99
N#Cc1cc(N)no1: N#Cc1cc(=N)[nH]o1 | 0.918 | 0.921 | <1
CSCOCC(N)=O: CSCOCC(=N)O | 0.519 | 0.536 | <1
CSCOCC(N)=O: CSCOC=C(N)O | 1.105 | 1.103 | <1